## Proton affinities (computed, gas phase, 298.15 K, ±0.5 kcal/mol)

### ONCC1CCCC1

ion formed: atom | proton affinity (kcal/mol)
- O[NH2+]CC1CCCC1: N | 213.3
- [OH2+]NCC1CCCC1: O | 183.8

### O=C(O)C(C(=O)O)C(F)(F)F

- O=C(O)C(C(O)=[OH+])C(F)(F)F: O | 191.2

### OC1C=CC2=CC=CC21

- [OH2+]C1C=CC2=CC=CC21: O | 196.6